Isomers, computed (isolated molecules, 298.15 K):

C10H19NO2S (±0.2 kcal/mol):

isomer	ΔH relative to the lowest isomer listed (kcal/mol)
CO[C@@]12CCOCCC[C@H]1CNCS2	1.6
CO[C@@]12CCOCCC[C@@H]1CNCS2	0.0

C13H18N4O (±0.3 kcal/mol):

isomer	ΔH relative to the lowest isomer listed (kcal/mol)
O=C(Nc1ccncn1)N[C@@H]1CC[C@@H]2CC[C@H]2C1	5.4
O=C(Nc1ccncn1)N[C@@H]1CC[C@H]2CC[C@@H]2C1	5.2
O=C(Nc1ccncn1)N[C@@H]1CC[C@@H]2CC[C@@H]2C1	0.8
O=C(Nc1ccncn1)N[C@@H]1CC[C@H]2CC[C@H]2C1	0.0

C8H5F2N (±0.5 kcal/mol):

isomer	ΔH relative to the lowest isomer listed (kcal/mol)
C#Cc1cccnc1C(F)F	37.8
Fc1ccc2c(F)c[nH]c2c1	2.1
Fc1cc2cccc(F)c2[nH]1	0.0

C11H21NOS2 (±0.2 kcal/mol):

isomer	ΔH relative to the lowest isomer listed (kcal/mol)
ON[C@@H]1CCSCC[C@@H]2CCCCS[C@@H]21	5.6
ON[C@@H]1CCSCC[C@@H]2CCCCS[C@H]21	5.6
ON[C@@H]1CCSCC[C@H]2CCCCS[C@@H]21	1.4
ON[C@@H]1CCSCC[C@H]2CCCCS[C@H]21	0.0

C13H20NO5P (±0.3 kcal/mol):

isomer	ΔH relative to the lowest isomer listed (kcal/mol)
COC(=O)[C@@H]1[C@H](C(C)=O)[C@@H]2[C@H](P(C)C)C[C@@H]2N1C(=O)O	3.5
COC(=O)[C@@H]1[C@H](C(C)=O)[C@@H]2[C@@H](C[C@H]2P(C)C)N1C(=O)O	0.2
COC(=O)[C@@H]1[C@@H](C(C)=O)[C@@H]2[C@H](P(C)C)C[C@@H]2N1C(=O)O	0.1
COC(=O)[C@@H]1[C@@H](C(C)=O)[C@@H]2[C@@H](C[C@H]2P(C)C)N1C(=O)O	0.0

C15H22N3OPS (±0.3 kcal/mol):

isomer	ΔH relative to the lowest isomer listed (kcal/mol)
CCO[C@@]1(P(C)C)CC[C@H]1NCc1ccc2nsnc2c1	1.0
CCO[C@@]1(P(C)C)CC[C@@H]1NCc1ccc2nsnc2c1	0.0

C13H24N4O2S (±0.9 kcal/mol):

isomer	ΔH relative to the lowest isomer listed (kcal/mol)
CCO[C@@H]1C[C@@]1(S[C@@H](c1nnon1)N(C)C)C(C)(C)C	95.4
CS[C@@H]1[C@H](NN)O[C@@H]2C[C@@H](/C=N\O)CC[C@]12C[C@@H]1CN1	81.9
NN[C@@H]1CNC[C@@]2(S(=O)(=O)[C@@H]3C[C@@H]4CN[C@@H]4C3)CC[C@H]12	78.0
C[C@@H]1CC[C@@H](COCc2nnsn2)C[C@H]1OCN(C)C	37.2
CNC1(COC(=O)N[C@@H]2C[C@@]3(CN)SC[C@H]3CN2)CC1	22.0
N[C@@H]1CCCC[C@H]1OC(=O)[C@@H]1NN[C@@H]2SCCCN[C@@H]21	13.2
CO[C@@H]1CCCN[C@@H]1NC(=O)[C@@]12CCCS[C@@H]1NCN2	0.0

C13H22O (±0.2 kcal/mol):

isomer	ΔH relative to the lowest isomer listed (kcal/mol)
CC(C)(C)[C@@H]1C[C@@H](C2CC2)CCC1=O	1.2
CC(C)(C)[C@@H]1C[C@H](C2CC2)CCC1=O	0.0